# Calculated isomers of C8H11NO2 (isolated molecules, 298.15 K, ±0.2 kcal/mol)

{"isomer": "C#C[C@H]1CCN[C@@H]1C(=O)OC", "enthalpy_above_the_lowest_of_these_kcal_per_mol": 0.0}
{"isomer": "C#C[C@H]1CCN[C@H]1C(=O)OC", "enthalpy_above_the_lowest_of_these_kcal_per_mol": 0.9}